**Electron affinities of radicals, calculated (gas phase, 298.15 K, machine-learned potential, ±1.9 kJ/mol)**

| radical | anion | electron affinity (kJ/mol) |
| --- | --- | --- |
| CC(C)COC([O])=O | CC(C)COC(=O)[O-] | 355 |
| CCOC([O])=O | CCOC(=O)[O-] | 349 |
| [CH2]S(=O)(=O)COC(=O)O | [CH2-]S(=O)(=O)COC(=O)O | 257 |
| CS(=O)(=O)[CH]OC(=O)O | CS(=O)(=O)[CH-]OC(=O)O | 248 |
| CS(=O)(=O)COC([O])=O | CS(=O)(=O)COC(=O)[O-] | 441 |
| [CH2]S(=O)COC(=O)O | [CH2-]S(=O)COC(=O)O | 210 |
| CS(=O)[CH]OC(=O)O | CS(=O)[CH-]OC(=O)O | 200 |
| CS(=O)COC([O])=O | CS(=O)COC(=O)[O-] | 424 |
| N#CCCOC([O])=O | N#CCCOC(=O)[O-] | 407 |
| NCOC([O])=O | NCOC(=O)[O-] | 354 |